# Conformers (calculated, gas phase, atoms numbered as in the SMILES, hydrogens last, machine-learned potential, ±0.1 kcal/mol)

## NC#CCc1ccc(F)cc1

conformer: shape, energy above the lowest (kcal/mol)
1: C3-C4-C5-C6 90°, 0.00
2: C3-C4-C5-C6 -88°, 0.03
3: C3-C4-C5-C6 -92°, 0.13

## Clc1cccc(OCC2CC2)c1

1: C5-C6-O7-C8 -178°; C6-O7-C8-C9 178°; O7-C8-C9-C10 82°, 0.00
2: C5-C6-O7-C8 -2°; C6-O7-C8-C9 -178°; O7-C8-C9-C10 -82°, 0.17
3: C5-C6-O7-C8 -180°; C6-O7-C8-C9 180°; O7-C8-C9-C10 36°, 0.63
4: C5-C6-O7-C8 -180°; C6-O7-C8-C9 -78°; O7-C8-C9-C10 -80°, 0.79
5: C5-C6-O7-C8 0°; C6-O7-C8-C9 -78°; O7-C8-C9-C10 -81°, 0.99